Calculated bonds broken and formed (isolated molecules, 298.15 K, bond dissociation enthalpies in kJ/mol, ±2 kJ/mol)

Nc1cn[nH]c1[N+](=O)[O-] + ammonia, N → Nc1cn[nH]c1N + O=[NH+][O-]
Broken: C-N in Nc1cn[nH]c1[N+](=O)[O-] 345.0, N-H in ammonia, N 448.6
Formed: C-N in Nc1cn[nH]c1N 462.2, N-H in O=[NH+][O-] 294.5
ΔH = 793.6 - 756.7 = 36.9 kJ/mol